**Computed bonds broken and formed (gas phase, 298.15 K, bond dissociation enthalpies in kJ/mol, ±2 kJ/mol)**

CN(CC#N)C(=O)Cc1ccc(C#N)cc1 + Cl (hydrogen chloride) → CN(CC#N)C(=O)Cc1ccc(C#N)cc1Cl + [H][H] (hydrogen)
Broken: C-H in CN(CC#N)C(=O)Cc1ccc(C#N)cc1 474, Cl-H in Cl (hydrogen chloride) 431
Formed: C-Cl in CN(CC#N)C(=O)Cc1ccc(C#N)cc1Cl 402, H-H in [H][H] (hydrogen) 435
ΔH = 905 - 837 = 68 kJ/mol

CN(CC(=O)O)C(=O)CC#N + [H][H] (hydrogen) → O (water) + CN(CC=O)C(=O)CC#N
Broken: O-C in CN(CC(=O)O)C(=O)CC#N 459, H-H in [H][H] (hydrogen) 435
Formed: O-H in O (water) 496, C-H in CN(CC=O)C(=O)CC#N 376
ΔH = 894 - 872 = 22 kJ/mol

CN(CC(=O)O)C(=O)CC(C)(C)C + Cl (hydrogen chloride) → CN(CC(=O)O)C(=O)CCl + CC(C)C (isobutane)
Broken: C-C in CN(CC(=O)O)C(=O)CC(C)(C)C 347, Cl-H in Cl (hydrogen chloride) 431
Formed: C-Cl in CN(CC(=O)O)C(=O)CCl 326, C-H in CC(C)C (isobutane) 405
ΔH = 778 - 731 = 47 kJ/mol